**Enthalpies of isomers (calculated, isolated molecules, 298.15 K)**

C9H10O (±0.2 kcal/mol)

| isomer | relative enthalpy (kcal/mol) |
| --- | --- |
| OC/C=C\c1ccccc1 | 2.1 |
| OC/C=C/c1ccccc1 | 0.0 |

C12H18N6O2S2 (±0.3 kcal/mol)

| isomer | relative enthalpy (kcal/mol) |
| --- | --- |
| O=C[C@@H]1C[C@@H](NC(=O)n2ncnn2)C[C@@H]2CSC[C@H](S)N[C@H]21 | 3.6 |
| O=C[C@@H]1C[C@@H](NC(=O)n2ncnn2)C[C@@H]2CSC[C@H](S)N[C@@H]21 | 3.3 |
| O=C[C@@H]1C[C@@H](NC(=O)n2ncnn2)C[C@H]2CSC[C@@H](S)N[C@@H]21 | 1.0 |
| O=C[C@@H]1C[C@H](NC(=O)n2ncnn2)C[C@@H]2CSC[C@@H](S)N[C@@H]21 | 0.0 |

C6H7BrN4O2 (±0.2 kcal/mol)

| isomer | relative enthalpy (kcal/mol) |
| --- | --- |
| CCOc1nc(Br)nc(/C=N/O)n1 | 0.3 |
| CCOc1nc(Br)nc(/C=N\O)n1 | 0.0 |

C8H14F2OS (±0.5 kcal/mol)

| isomer | relative enthalpy (kcal/mol) |
| --- | --- |
| C[S@@](=O)[C@H]1CC[C@H](C(F)F)CC1 | 17.3 |
| CC(C)(C)C(F)(F)[C@@H]1CS[C@H]1O | 15.4 |
| CC(C)[C@@]1(C(F)F)C[C@@H](O)CS1 | 5.6 |
| CC(C)(C)CC(=O)SCC(F)F | 0.0 |

C8H12O4 (±0.2 kcal/mol)

| isomer | relative enthalpy (kcal/mol) |
| --- | --- |
| CC(=O)O[C@@H]1CC[C@@H](C(=O)O)C1 | 0.6 |
| CC(=O)O[C@@H]1CC[C@H](C(=O)O)C1 | 0.0 |

C6H9NO4 (±0.2 kcal/mol)

| isomer | relative enthalpy (kcal/mol) |
| --- | --- |
| COC(=O)[C@@H]1C[N@@]1OC(C)=O | 0.1 |
| COC(=O)[C@@H]1C[N@]1OC(C)=O | 0.0 |